Effects of one substituent (computed, isolated molecules, 298.15 K, from a machine-learned potential, ±2 kJ/mol):

**Bond dissociation enthalpy**

substituent: molecule; product; bond dissociation enthalpy (kJ/mol)
- ethynyl: C#Cc1cccc(CCCl)c1; C#Cc1c[c]cc(CCCl)c1 + [H]; 472.6
- H: ClCCc1ccccc1; ClCCc1c[c]ccc1 + [H]; 471.5
- chloro: ClCCc1cccc(Cl)c1; ClCCc1c[c]cc(Cl)c1 + [H]; 472.6
- acetamido: CC(=O)Nc1cccc(CCCl)c1; CC(=O)Nc1c[c]cc(CCCl)c1 + [H]; 472.1
- nitro: O=[N+]([O-])c1cccc(CCCl)c1; O=[N+]([O-])c1c[c]cc(CCCl)c1 + [H]; 475.0
- methoxy: COc1cccc(CCCl)c1; COc1c[c]cc(CCCl)c1 + [H]; 470.6
- benzyl: ClCCc1cccc(Cc2ccccc2)c1; ClCCc1c[c]cc(Cc2ccccc2)c1 + [H]; 471.0
- acetyl: CC(=O)c1cccc(CCCl)c1; CC(=O)c1c[c]cc(CCCl)c1 + [H]; 472.5
- tert-butyl: CC(C)(C)c1cccc(CCCl)c1; CC(C)(C)c1c[c]cc(CCCl)c1 + [H]; 470.1
- dimethylamino: CN(C)c1cccc(CCCl)c1; CN(C)c1c[c]cc(CCCl)c1 + [H]; 469.6
- hydroxy: Oc1cccc(CCCl)c1; Oc1c[c]cc(CCCl)c1 + [H]; 471.7
- phenyl: ClCCc1cccc(-c2ccccc2)c1; ClCCc1c[c]cc(-c2ccccc2)c1 + [H]; 471.4

**Deprotonation enthalpy**

substituent: molecule; product; deprotonation enthalpy (kJ/mol)
- nitro: O=[N+]([O-])CNCF; O=[N+]([O-])[CH-]NCF; 1472.7
- cyano: N#CCNCF; N#C[CH-]NCF; 1532.7
- methoxycarbonyl: COC(=O)CNCF; COC(=O)[CH-]NCF; 1535.9
- methylsulfonyl: CS(=O)(=O)CNCF; CS(=O)(=O)[CH-]NCF; 1519.6
- carbamoyl: NC(=O)CNCF; NC(=O)[CH-]NCF; 1547.2
- carboxy: O=C(O)CNCF; O=C(O)[CH-]NCF; 1524.8
- acetyl: CC(=O)CNCF; CC(=O)[CH-]NCF; 1513.1
- formyl: O=CCNCF; O=C[CH-]NCF; 1501.9

**Hydrogenation of the C=C bond with [H][H]**

substituent: molecule; product; reaction enthalpy (kJ/mol)
- 4-methoxyphenyl: COc1ccc(C2CCC=C2CF)cc1; COc1ccc(C2CCCC2CF)cc1; -110.6
- formyl: O=CC1CCC=C1CF; O=CC1CCCC1CF; -115.8
- H: FCC1=CCCC1; FCC1CCCC1; -109.6
- methylsulfonyl: CS(=O)(=O)C1CCC=C1CF; CS(=O)(=O)C1CCCC1CF; -116.6
- silyl: FCC1=CCCC1[SiH3]; FCC1CCCC1[SiH3]; -111.2
- trifluoromethoxy: FCC1=CCCC1OC(F)(F)F; FCC1CCCC1OC(F)(F)F; -111.1
- propynyl: CC#CC1CCC=C1CF; CC#CC1CCCC1CF; -113.1